Calculated conformers (isolated molecules, atoms numbered as in the SMILES, hydrogens last, ±0.1 kcal/mol)

**COCN(C)/C=C\C(N)=O**

| conformer | shape | ΔE (kcal/mol) |
| --- | --- | --- |
| 1 | C1-O2-C3-N4 -65°; O2-C3-N4-C5 -61°; C3-N4-C6-C7 176°; C6-C7-C8-N9 163°; C7-C8-N9-H21 -23° | 0.00 |
| 2 | C1-O2-C3-N4 -59°; O2-C3-N4-C5 105°; C3-N4-C6-C7 159°; C6-C7-C8-N9 165°; C7-C8-N9-H21 -176° | 0.27 |
| 3 | C1-O2-C3-N4 -72°; O2-C3-N4-C5 -66°; C3-N4-C6-C7 5°; C6-C7-C8-N9 -177°; C7-C8-N9-H21 -15° | 0.92 |
| 4 | C1-O2-C3-N4 69°; O2-C3-N4-C5 51°; C3-N4-C6-C7 -19°; C6-C7-C8-N9 174°; C7-C8-N9-H21 -174° | 1.35 |
| 5 | C1-O2-C3-N4 176°; O2-C3-N4-C5 -72°; C3-N4-C6-C7 -178°; C6-C7-C8-N9 162°; C7-C8-N9-H21 -173° | 1.41 |

**COCN(C)/C=C/C1CCC1**

| conformer | shape | ΔE (kcal/mol) |
| --- | --- | --- |
| 1 | C1-O2-C3-N4 -67°; O2-C3-N4-C5 -60°; C3-N4-C6-C7 -157°; C6-C7-C8-C9 -129° | 0.00 |
| 2 | C1-O2-C3-N4 179°; O2-C3-N4-C5 -68°; C3-N4-C6-C7 -152°; C6-C7-C8-C9 127° | 1.11 |
| 3 | C1-O2-C3-N4 -66°; O2-C3-N4-C5 -60°; C3-N4-C6-C7 -157°; C6-C7-C8-C9 -60° | 2.09 |